**Computed enthalpies of isomers (gas phase, 298.15 K)**

C10H10N2O2 (±0.6 kcal/mol):

| isomer | ΔH relative to the lowest isomer listed (kcal/mol) |
| --- | --- |
| Cc1ccc([C@@H](C#N)C[N+](=O)[O-])cc1 | 79.9 |
| CC(=O)c1ccc2nc(CO)[nH]c2c1 | 5.9 |
| NC(=O)c1ccc2c(CO)c[nH]c2c1 | 0.0 |

C4H6BrN5 (±0.5 kcal/mol):

| isomer | ΔH relative to the lowest isomer listed (kcal/mol) |
| --- | --- |
| NNc1cnnnc1CBr | 19.0 |
| NNc1nncnc1CBr | 0.0 |

C7H8N2O2S (±0.5 kcal/mol):

| isomer | ΔH relative to the lowest isomer listed (kcal/mol) |
| --- | --- |
| C=Cc1ccc(S(C)(=O)=O)nn1 | 68.8 |
| CSN(C(=O)O)c1ccncc1 | 19.2 |
| CC(=O)Nc1ccc(C(N)=O)s1 | 0.0 |

C17H29N3O2Si (±1 kcal/mol):

| isomer | ΔH relative to the lowest isomer listed (kcal/mol) |
| --- | --- |
| C=C[C@@H]1CCO[C@@H]([Si](C)(C)CCO[C@H]2CNc3c[nH]cc32)CN1 | 42.5 |
| CN[C@@H](NO)[Si](C)(C)c1cc(C)cc(NC(=O)C2CCCC2)c1 | 11.5 |
| C[Si](C)(CCN)c1cccc(C(=O)COC[C@@H]2CCNCN2)c1 | 0.0 |